# Conformers of CSc1nc(CO)cc(-c2ccccc2)n1 (calculated, gas phase, atoms numbered as in the SMILES, hydrogens last, machine-learned potential, ±0.004 eV)

conformer: shape | energy above the lowest (eV)
- 1: C1-S2-C3-N4 -180°; N4-C5-C6-O7 0°; C5-C6-O7-H22 1°; C8-C9-C10-C11 20°; hydrogen bond O7-H···N4 2.00 Å | 0.000
- 2: C1-S2-C3-N4 0°; N4-C5-C6-O7 1°; C5-C6-O7-H22 -1°; C8-C9-C10-C11 -156°; hydrogen bond O7-H···N4 1.99 Å | 0.015
- 3: C1-S2-C3-N4 180°; N4-C5-C6-O7 180°; C5-C6-O7-H22 179°; C8-C9-C10-C11 22° | 0.069